Computed electron affinities of radicals (isolated molecules, 298.15 K, ±0.03 eV):

| radical | anion | electron affinity (eV) |
| --- | --- | --- |
| [CH2]C(=O)c1cccc(CCC)c1 | [CH2-]C(=O)c1cccc(CCC)c1 | 2.063 |
| C=CC1=C[N]C(C(C)(C)C)=N1 | C=Cc1c[n-]c(C(C)(C)C)n1 | 2.533 |
| [C]#CCCC(C)c1ccccc1 | [C-]#CCCC(C)c1ccccc1 | 3.037 |
| CC1CN(C(=O)NC(N)=O)C(F)[C](C(=O)O)CN1C=O | CC1CN(C(=O)NC(N)=O)C(F)[C-](C(=O)O)CN1C=O | 3.202 |
| CC1CN(C(=O)NC([NH])=O)C(F)C(C(=O)O)CN1C=O | CC1CN(C(=O)NC([NH-])=O)C(F)C(C(=O)O)CN1C=O | 3.732 |
| CC1CN(C(=O)[N]C(N)=O)C(F)C(C(=O)O)CN1C=O | CC1CN(C(=O)[N-]C(N)=O)C(F)C(C(=O)O)CN1C=O | 4.222 |
| CC1CN(C(=O)NC(N)=O)C(F)C(C([O])=O)CN1C=O | CC1CN(C(=O)NC(N)=O)C(F)C(C(=O)[O-])CN1C=O | 4.484 |